# Effects of one substituent, computed (gas phase, 298.15 K, machine-learned potential, ±0.02 eV)

## Bond dissociation enthalpy

substituent	molecule	product	bond dissociation enthalpy (eV)
mercapto	CC(=O)OC(S)NC(=O)c1ccccc1	CC(=O)OC(S)[N]C(=O)c1ccccc1 + [H]	4.629
amino	CC(=O)OC(N)NC(=O)c1ccccc1	CC(=O)OC(N)[N]C(=O)c1ccccc1 + [H]	4.647
isopropyl	CC(=O)OC(NC(=O)c1ccccc1)C(C)C	CC(=O)OC([N]C(=O)c1ccccc1)C(C)C + [H]	4.668
H	CC(=O)OCNC(=O)c1ccccc1	CC(=O)OC[N]C(=O)c1ccccc1 + [H]	4.727
nitro	CC(=O)OC(NC(=O)c1ccccc1)[N+](=O)[O-]	CC(=O)OC([N]C(=O)c1ccccc1)[N+](=O)[O-] + [H]	4.769
aminomethyl	CC(=O)OC(CN)NC(=O)c1ccccc1	CC(=O)OC(CN)[N]C(=O)c1ccccc1 + [H]	4.783
acetamido	CC(=O)NC(NC(=O)c1ccccc1)OC(C)=O	CC(=O)NC([N]C(=O)c1ccccc1)OC(C)=O + [H]	4.788
cyano	CC(=O)OC(C#N)NC(=O)c1ccccc1	CC(=O)OC(C#N)[N]C(=O)c1ccccc1 + [H]	4.815

substituent	molecule	product	bond dissociation enthalpy (eV)
isopropyl	CC(C)c1cccc(N(C)C)c1	CC(C)c1c[c]cc(N(C)C)c1 + [H]	4.855
methoxy	COc1cccc(N(C)C)c1	COc1c[c]cc(N(C)C)c1 + [H]	4.858
H	CN(C)c1ccccc1 (dimethylaminobenzene)	CN(C)c1c[c]ccc1 + [H]	4.861
mercapto	CN(C)c1cccc(S)c1	CN(C)c1c[c]cc(S)c1 + [H]	4.862
hydroxy	CN(C)c1cccc(O)c1	CN(C)c1c[c]cc(O)c1 + [H]	4.868
carbamoyl	CN(C)c1cccc(C(N)=O)c1	CN(C)c1c[c]cc(C(N)=O)c1 + [H]	4.873
methoxycarbonyl	COC(=O)c1cccc(N(C)C)c1	COC(=O)c1c[c]cc(N(C)C)c1 + [H]	4.875
trifluoromethyl	CN(C)c1cccc(C(F)(F)F)c1	CN(C)c1c[c]cc(C(F)(F)F)c1 + [H]	4.890

## Deprotonation enthalpy

substituent	molecule	product	deprotonation enthalpy (eV)
formyl	CC(C)(C)c1cc(C=O)n[nH]1	CC(C)(C)c1cc(C=O)n[n-]1	14.668
acetyl	CC(=O)c1cc(C(C)(C)C)[nH]n1	CC(=O)c1cc(C(C)(C)C)[n-]n1	14.754
carbamoyl	CC(C)(C)c1cc(C(N)=O)n[nH]1	CC(C)(C)c1cc(C(N)=O)n[n-]1	14.769
ethynyl	C#Cc1cc(C(C)(C)C)[nH]n1	C#Cc1cc(C(C)(C)C)[n-]n1	14.927
acetamido	CC(=O)Nc1cc(C(C)(C)C)[nH]n1	CC(=O)Nc1cc(C(C)(C)C)[n-]n1	14.972
phenyl	CC(C)(C)c1cc(-c2ccccc2)n[nH]1	CC(C)(C)c1cc(-c2ccccc2)n[n-]1	14.986
H	CC(C)(C)c1ccn[nH]1	CC(C)(C)c1ccn[n-]1	15.292
ethyl	CCc1cc(C(C)(C)C)[nH]n1	CCc1cc(C(C)(C)C)[n-]n1	15.302